Conformers (calculated, isolated molecules, atoms numbered as in the SMILES, hydrogens last, ±0.4 kJ/mol)

C=Cc1[nH]nc(OCF)c1[N+](=O)[O-]:

conformer	shape	ΔE (kJ/mol)
1	C1-C2-C3-N4 22°; N5-C6-O7-C8 -3°; C6-O7-C8-F9 -77°; C6-C10-N11-O12 4°	0.00
2	C1-C2-C3-N4 -24°; N5-C6-O7-C8 -109°; C6-O7-C8-F9 76°; C6-C10-N11-O12 -7°	6.31
3	C1-C2-C3-N4 22°; N5-C6-O7-C8 -1°; C6-O7-C8-F9 -179°; C6-C10-N11-O12 -178°	6.96
4	C1-C2-C3-N4 -177°; N5-C6-O7-C8 -3°; C6-O7-C8-F9 -77°; C6-C10-N11-O12 12°	8.30
5	C1-C2-C3-N4 -176°; N5-C6-O7-C8 0°; C6-O7-C8-F9 -178°; C6-C10-N11-O12 -173°	15.46

O=S(=O)(c1ccno1)c1c(Cl)cccc1Br:

conformer	shape	ΔE (kJ/mol)
1	O1-S2-C4-C5 -107°; O1-S2-C9-C10 -172°	0.00
2	O1-S2-C4-C5 -168°; O1-S2-C9-C10 -122°	6.97

COC(=O)c1ncc(C(F)F)[nH]1:

conformer	shape	ΔE (kJ/mol)
1	C1-O2-C3-O4 0°; O2-C3-C5-N6 -1°; C7-C8-C9-F10 -128°	0.00
2	C1-O2-C3-O4 0°; O2-C3-C5-N6 -180°; C7-C8-C9-F10 121°	7.14
3	C1-O2-C3-O4 179°; O2-C3-C5-N6 -1°; C7-C8-C9-F10 -120°	23.30

C1CC[C@H]2NCCCSC[C@@H]2NC1:

conformer	shape	ΔE (kJ/mol)
1	differs in other angles	0.00
2	differs in other angles	0.29
3	differs in other angles	10.27
4	differs in other angles	24.78
5	differs in other angles	26.53

O=C(O)CC(=O)Nc1ccccc1:

conformer	shape	ΔE (kJ/mol)
1	O1-C2-O3-H14 -1°; O1-C2-C4-C5 -35°; C2-C4-C5-O6 -156°; C4-C5-N7-C8 180°; C5-N7-C8-C9 178°; hydrogen bond N7-H···O1 1.93 Å	0.00
2	O1-C2-O3-H14 0°; O1-C2-C4-C5 0°; C2-C4-C5-O6 180°; C4-C5-N7-C8 -180°; C5-N7-C8-C9 180°; hydrogen bond N7-H···O1 1.89 Å	0.11
3	O1-C2-O3-H14 174°; O1-C2-C4-C5 -151°; C2-C4-C5-O6 -39°; C4-C5-N7-C8 178°; C5-N7-C8-C9 -9°; hydrogen bond O3-H···O6 1.74 Å	4.95
4	O1-C2-O3-H14 2°; O1-C2-C4-C5 -107°; C2-C4-C5-O6 133°; C4-C5-N7-C8 -178°; C5-N7-C8-C9 -4°	10.52

CCn1nnc(OC(F)(F)F)n1:

conformer	shape	ΔE (kJ/mol)
1	C1-C2-N3-N4 -110°; N5-C6-O7-C8 -173°; C6-O7-C8-F9 -63°	0.00
2	C1-C2-N3-N4 -110°; N5-C6-O7-C8 6°; C6-O7-C8-F9 178°	0.09